Electron affinities of radicals, calculated (isolated molecules, 298.15 K, from a machine-learned potential, ±0.5 kcal/mol):

| radical | anion | electron affinity (kcal/mol) |
| --- | --- | --- |
| CCOC(=O)[CH]S(C)(=O)=O | CCOC(=O)[CH-]S(C)(=O)=O | 71.9 |
| [CH2]S(=O)(=O)CC(=O)OCC | [CH2-]S(=O)(=O)CC(=O)OCC | 56.5 |
| [CH2]C(=O)Oc1ccc2cc[nH]c2c1 | [CH2-]C(=O)Oc1ccc2cc[nH]c2c1 | 49.0 |
| CC(=O)Oc1ccc2c(c1)[N]C=C2 | CC(=O)Oc1ccc2cc[n-]c2c1 | 62.1 |
| CN(C)C[N]C(=O)OCCl | CN(C)C[N-]C(=O)OCCl | 73.8 |
| O=C([S])CCC(=O)Oc1ccccc1 | O=C([S-])CCC(=O)Oc1ccccc1 | 73.8 |
| O=C(S)[CH]CC(=O)Oc1ccccc1 | O=C(S)[CH-]CC(=O)Oc1ccccc1 | 57.4 |
| O=C(S)C[CH]C(=O)Oc1ccccc1 | O=C(S)C[CH-]C(=O)Oc1ccccc1 | 59.6 |
| [C]#CC1CCCC(C2CC2)N1 | [C-]#CC1CCCC(C2CC2)N1 | 67.6 |
| C#CC1CCCC(C2CC2)[N]1 | C#CC1CCCC(C2CC2)[N-]1 | 29.5 |